# Effects of one substituent, calculated (isolated molecules, 298.15 K, ±0.02 eV)

## Bond dissociation enthalpy

substituent  molecule         product                     bond dissociation enthalpy (eV)
methyl       CCCCCC#N         [CH2]CC + [CH2]CC#N         3.934
vinyl        C=CCCCCC#N       [CH2]CC=C + [CH2]CC#N       3.954
phenyl       N#CCCCCc1ccccc1  [CH2]CC#N + [CH2]Cc1ccccc1  3.970
ethynyl      C#CCCCCC#N       C#CC[CH2] + [CH2]CC#N       3.990
acetamido    CC(=O)NCCCCC#N   [CH2]CNC(C)=O + [CH2]CC#N   4.026

## Proton affinity

substituent  molecule                          product                               proton affinity (eV)
methyl       CCOC(=O)c1cccc(C(=O)OC)c1         CC[OH+]C(=O)c1cccc(C(=O)OC)c1         8.001
vinyl        C=CCOC(=O)c1cccc(C(=O)OC)c1       C=CC[OH+]C(=O)c1cccc(C(=O)OC)c1       8.012
ethyl        CCCOC(=O)c1cccc(C(=O)OC)c1        CCC[OH+]C(=O)c1cccc(C(=O)OC)c1        8.014
tert-butyl   COC(=O)c1cccc(C(=O)OCC(C)(C)C)c1  COC(=O)c1cccc(C(=O)[OH+]CC(C)(C)C)c1  8.117
cyclopropyl  COC(=O)c1cccc(C(=O)OCC2CC2)c1     COC(=O)c1cccc(C(=O)[OH+]CC2CC2)c1     8.130

substituent     molecule             product                  proton affinity (eV)
methylsulfinyl  CS(=O)C1=NOCC1       CS(=O)C1=[NH+]OCC1       8.892
methyl          CC1=NOCC1            CC1=[NH+]OCC1            9.159
carboxymethyl   O=C(O)CC1=NOCC1      O=C(O)CC1=[NH+]OCC1      9.281
amino           NC1=NOCC1            NC1=[NH+]OCC1            9.491
4-aminophenyl   Nc1ccc(C2=NOCC2)cc1  Nc1ccc(C2=[NH+]OCC2)cc1  9.718